Computed enthalpies of homolysis (gas phase, 298.15 K, some bonds left out, from a machine-learned potential, ±0.03 eV)

Cc1ccc2nc(Br)[nH]c2c1

bond: radicals formed, enthalpy of homolysis (eV)
- C-Br: Cc1ccc2n[c][nH]c2c1 + bromine atom ([Br]), 3.616
- C-H: [CH2]c1ccc2nc(Br)[nH]c2c1 + hydrogen atom ([H]), 3.864
- N-H: Cc1ccc2c(c1)[N]C(Br)=N2 + hydrogen atom ([H]), 4.172
- C-C: methyl radical ([CH3]) + Brc1nc2cc[c]cc2[nH]1, 4.485
- C-H: Cc1[c]cc2nc(Br)[nH]c2c1 + hydrogen atom ([H]), 4.896
- C-H: Cc1[c]c2[nH]c(Br)nc2cc1 + hydrogen atom ([H]), 4.931
- C-H: Cc1c[c]c2nc(Br)[nH]c2c1 + hydrogen atom ([H]), 4.972

O=C(Cc1ccncn1)c1ccncc1COC1([N+](=O)[O-])CCC1

- C-O: [CH2]c1cnccc1C(=O)Cc1ccncn1 + [O]C1([N+](=O)[O-])CCC1, 3.154
- C-C: O=[C]c1ccncc1COC1([N+](=O)[O-])CCC1 + [CH2]c1ccncn1, 3.297
- C-H: O=C(Cc1ccncn1)c1ccncc1[CH]OC1([N+](=O)[O-])CCC1 + hydrogen atom ([H]), 3.704
- C-H: O=C([CH]c1ccncn1)c1ccncc1COC1([N+](=O)[O-])CCC1 + hydrogen atom ([H]), 3.810
- C-O: [O]Cc1cnccc1C(=O)Cc1ccncn1 + O=[N+]([O-])[C]1CCC1, 3.815
- C-C: [CH2]C(=O)c1ccncc1COC1([N+](=O)[O-])CCC1 + [c]1ccncn1, 4.142
- C-C: O=[C]Cc1ccncn1 + O=[N+]([O-])C1(OCc2[c]ccnc2)CCC1, 4.296
- C-H: O=C(Cc1ccncn1)c1ccncc1COC1([N+](=O)[O-])C[CH]C1 + hydrogen atom ([H]), 4.406
- C-H: O=C(Cc1ccncn1)c1ccncc1COC1([N+](=O)[O-])[CH]CC1 + hydrogen atom ([H]), 4.418
- C-C: O=C(Cc1ccncn1)c1[c]cncc1 + [CH2]OC1([N+](=O)[O-])CCC1, 4.504
- C-H: O=C(Cc1c[c]ncn1)c1ccncc1COC1([N+](=O)[O-])CCC1 + hydrogen atom ([H]), 4.648
- C-H: O=C(Cc1ccncn1)c1c[c]ncc1COC1([N+](=O)[O-])CCC1 + hydrogen atom ([H]), 4.666
- C-H: O=C(Cc1ccncn1)c1ccn[c]c1COC1([N+](=O)[O-])CCC1 + hydrogen atom ([H]), 4.682
- C-H: O=C(Cc1ccn[c]n1)c1ccncc1COC1([N+](=O)[O-])CCC1 + hydrogen atom ([H]), 4.719
- C-H: O=C(Cc1ccncn1)c1[c]cncc1COC1([N+](=O)[O-])CCC1 + hydrogen atom ([H]), 4.878
- C-H: O=C(Cc1[c]cncn1)c1ccncc1COC1([N+](=O)[O-])CCC1 + hydrogen atom ([H]), 4.944

CC(C)c1ccc2nc(-c3ccccc3)[nH]c2c1

- C-C: methyl radical ([CH3]) + C[CH]c1ccc2nc(-c3ccccc3)[nH]c2c1, 3.276
- C-H: C[C](C)c1ccc2nc(-c3ccccc3)[nH]c2c1 + hydrogen atom ([H]), 3.747
- N-H: CC(C)c1ccc2c(c1)[N]C(c1ccccc1)=N2 + hydrogen atom ([H]), 4.079
- C-C: isopropyl radical (C[CH]C) + [c]1ccc2nc(-c3ccccc3)[nH]c2c1, 4.378
- C-H: [CH2]C(C)c1ccc2nc(-c3ccccc3)[nH]c2c1 + hydrogen atom ([H]), 4.403
- C-H: CC(C)c1ccc2nc(-c3[c]cccc3)[nH]c2c1 + hydrogen atom ([H]), 4.827
- C-H: CC(C)c1[c]cc2nc(-c3ccccc3)[nH]c2c1 + hydrogen atom ([H]), 4.871
- C-H: CC(C)c1ccc2nc(-c3c[c]ccc3)[nH]c2c1 + hydrogen atom ([H]), 4.889
- C-H: CC(C)c1ccc2nc(-c3cc[c]cc3)[nH]c2c1 + hydrogen atom ([H]), 4.899
- C-H: CC(C)c1[c]c2[nH]c(-c3ccccc3)nc2cc1 + hydrogen atom ([H]), 4.900
- C-H: CC(C)c1c[c]c2nc(-c3ccccc3)[nH]c2c1 + hydrogen atom ([H]), 4.955
- C-C: CC(C)c1ccc2n[c][nH]c2c1 + phenyl radical ([c]1ccccc1), 5.389

CC1CCCC(C#N)N1

- C-H: CC1CCC[C](C#N)N1 + hydrogen atom ([H]), 3.609
- C-C: methyl radical ([CH3]) + N#CC1CCC[CH]N1, 3.706
- C-H: C[C]1CCCC(C#N)N1 + hydrogen atom ([H]), 4.019
- N-H: CC1CCCC(C#N)[N]1 + hydrogen atom ([H]), 4.245
- C-H: CC1C[CH]CC(C#N)N1 + hydrogen atom ([H]), 4.319
- C-H: CC1[CH]CCC(C#N)N1 + hydrogen atom ([H]), 4.373
- C-H: CC1CC[CH]C(C#N)N1 + hydrogen atom ([H]), 4.402
- C-H: [CH2]C1CCCC(C#N)N1 + hydrogen atom ([H]), 4.441
- C-C: CC1CCC[CH]N1 + [C]#N, 4.907